A distorted molecule, calculated forces (eV/Å, ±0.009) and positions (Å). Atoms in the order of the SMILES, hydrogens last

## Cc1ccc(CC(=S)c2ccc(C#N)cc2)cc1

Energy above the relaxed shape: 0.24 eV

atom  Fx (eV/Å)  Fy (eV/Å)  Fz (eV/Å)  x (Å)  y (Å)  z (Å)
C1    0.01       -0.01      -0.01      0.35   -4.23  1.50
C2    0.00       -0.01      0.01       0.77   -2.80  1.28
C3    -0.05      0.04       -0.01      1.51   -2.44  0.16
C4    0.03       0.11       -0.03      1.87   -1.11  -0.06
C5    0.47       0.54       0.43       1.50   -0.11  0.84
C6    -3.56      -1.75      -4.38      1.96   1.35   0.68
C7    0.74       -0.05      0.48       0.72   2.26   0.67
S8    -0.15      0.14       0.07       0.60   3.39   1.84
C9    0.19       -0.17      -0.04      -0.33  2.09   -0.37
C10   0.01       0.01       0.04       -1.62  2.61   -0.17
C11   0.02       0.01       0.01       -2.60  2.46   -1.13
C12   0.03       -0.01      -0.01      -2.31  1.79   -2.32
C13   -0.01      0.00       -0.02      -3.32  1.64   -3.33
N14   0.00       0.00       0.00       -4.14  1.52   -4.14
C15   0.00       0.00       0.00       -1.03  1.27   -2.54
C16   -0.01      0.01       0.01       -0.06  1.41   -1.56
C17   -0.01      -0.01      -0.03      0.77   -0.47  1.97
C18   -0.05      -0.02      -0.02      0.41   -1.80  2.18
H19   0.01       0.00       0.01       -0.56  -4.45  0.95
H20   -0.01      0.01       0.00       1.12   -4.92  1.16
H21   0.00       0.00       0.00       0.16   -4.42  2.56
H22   0.00       0.00       -0.01      1.81   -3.20  -0.55
H23   0.03       -0.01      0.01       2.45   -0.86  -0.94
H24   2.27       1.08       2.53       2.61   1.65   1.38
H25   0.01       0.07       0.91       2.41   1.42   -0.35
H26   0.00       0.00       0.01       -1.84  3.12   0.75
H27   0.00       0.00       0.00       -3.59  2.85   -0.97
H28   -0.01      0.00       0.00       -0.81  0.76   -3.46
H29   0.01       -0.01      0.01       0.92   1.00   -1.74
H30   0.01       0.00       0.01       0.48   0.29   2.68
H31   -0.01      -0.01      0.01       -0.15  -2.06  3.07